Calculated reaction enthalpies from bond strengths (gas phase, 298.15 K, bond dissociation enthalpies in kJ/mol, ±1.9 kJ/mol):

CC(=N)C1CC1 + S → N=C(CS)C1CC1 + [H][H]
Broken: C-H in CC(=N)C1CC1 387.9, S-H in S 380.5
Formed: C-S in N=C(CS)C1CC1 275.5, H-H in [H][H] 435.4
ΔH = 768.4 - 710.9 = 57.5 kJ/mol

CC(=N)C1CCC1 + Cl → CC(=N)C1CCC1Cl + [H][H]
Broken: C-H in CC(=N)C1CCC1 421.0, Cl-H in Cl 431.1
Formed: C-Cl in CC(=N)C1CCC1Cl 369.3, H-H in [H][H] 435.4
ΔH = 852.1 - 804.7 = 47.4 kJ/mol

CC(=N)C=O + OO → O + CC(C=O)=NO
Broken: H-N in CC(=N)C=O 383.2, O-O in OO 209.5
Formed: H-O in O 496.4, N-O in CC(C=O)=NO 271.7
ΔH = 592.7 - 768.1 = -175.4 kJ/mol

CC(=N)CC#N + CCl → CC(C)=N + N#CCCl
Broken: C-C in CC(=N)CC#N 335.9, C-Cl in CCl 349.7
Formed: C-C in CC(C)=N 371.1, C-Cl in N#CCCl 297.3
ΔH = 685.6 - 668.4 = 17.2 kJ/mol

CC(=N)CC(C)=O + F → CF + CC(=O)CC=N
Broken: C-C in CC(=N)CC(C)=O 375.8, F-H in F 570.3
Formed: C-F in CF 461.5, C-H in CC(=O)CC=N 401.3
ΔH = 946.1 - 862.8 = 83.3 kJ/mol